Computed electron affinities of radicals (gas phase, 298.15 K, ±0.5 kcal/mol):

radical,anion,electron affinity (kcal/mol)
CC(C)c1cnc(C[NH])nc1,CC(C)c1cnc(C[NH-])nc1,22.2